Calculated electron affinities of radicals (isolated molecules, 298.15 K, ±0.03 eV)

radical,anion,electron affinity (eV)
C=CC[N]C(=O)OCc1ccccc1,C=CC[N-]C(=O)OCc1ccccc1,2.857